# Acidities (calculated, isolated molecules, 298.15 K, machine-learned potential, ±0.5 kcal/mol)

## OCC=Cc1cccc(C(F)(F)F)c1

ion formed: atom | deprotonation enthalpy (kcal/mol)
- [O-]CC=Cc1cccc(C(F)(F)F)c1: O | 364.2

## OCC=Cc1cccc(C2CC2)c1

- [O-]CC=Cc1cccc(C2CC2)c1: O | 367.7

## OCC=Cc1cccc(F)c1

- [O-]CC=Cc1cccc(F)c1: O | 366.2

## OCC=Cc1cccc(O)c1

- [O-]c1cccc(C=CCO)c1: O | 343.8
- [O-]CC=Cc1cccc(O)c1: O | 365.7

## OCC=Cc1cccc(S)c1

- OCC=Cc1cccc([S-])c1: S | 335.3
- [O-]CC=Cc1cccc(S)c1: O | 365.6

## OCCC=Cc1cccc(Cc2ccccc2)c1

- [O-]CCC=Cc1cccc(Cc2ccccc2)c1: O | 362.7

## OCCC=Cc1cccc(Cl)c1

- [O-]CCC=Cc1cccc(Cl)c1: O | 367.1

## OCCC=Cc1cccc(O)c1

- [O-]c1cccc(C=CCCO)c1: O | 344.2
- [O-]CCC=Cc1cccc(O)c1: O | 369.5